## Calculated bond dissociation enthalpies of CSC1C=C1c1ccncc1 (isolated molecules, 298.15 K, ±0.5 kcal/mol)

bond: radicals formed | bond dissociation enthalpy (kcal/mol)
- C-S: [CH3] (methyl radical) + [S]C1C=C1c1ccncc1 | 70.5
- C-S: C[S] + [CH]1C=C1c1ccncc1 | 73.2
- C-H: [CH2]SC1C=C1c1ccncc1 + [H] (hydrogen atom) | 93.4
- C-H: CS[C]1C=C1c1ccncc1 + [H] (hydrogen atom) | 94.1
- C-H: CSC1[C]=C1c1ccncc1 + [H] (hydrogen atom) | 106.7
- C-H: CSC1C=C1c1c[c]ncc1 + [H] (hydrogen atom) | 107.6
- C-H: CSC1C=C1c1[c]cncc1 + [H] (hydrogen atom) | 114.0
- C-C: CSC1[C]=C1 + [c]1ccncc1 | 114.4